## Tautomers (calculated, isolated molecules, 298.15 K, ±0.4 kcal/mol)

| tautomer A | tautomer B | ΔH (A to B) (kcal/mol) | ΔG (A to B) (kcal/mol) |
| --- | --- | --- | --- |
| CC(CBr)C(N)=O | CC(CBr)=C(N)O | 20.4 | 20.1 |
| CC(CBr)C(N)=O | CC(CBr)C(=N)O | 12.3 | 12.5 |
| CC(CC#N)C(N)=O | CC(CC#N)=C(N)O | 23.2 | 23.4 |
| CC(CC#N)C(N)=O | CC(CC#N)C(=N)O | 12.0 | 12.8 |
| CC(CC(=O)O)N(C)C | CC(C=C(O)O)N(C)C | 20.3 | 20.5 |